# Isomers (computed, isolated molecules, 298.15 K, ±2 kJ/mol)

## C6H7F2OP

| isomer | relative enthalpy (kJ/mol) |
| --- | --- |
| FC(F)C[P@H]c1ccco1 | 0.0 |
| FC(F)[P@H]Cc1ccco1 | 28.5 |

## C9H7BrO3

| isomer | relative enthalpy (kJ/mol) |
| --- | --- |
| O=C(O)CC(=O)c1cccc(Br)c1 | 0.0 |
| O=Cc1cccc(C(=O)OCBr)c1 | 46.8 |
| O=CCOC(=O)c1cccc(Br)c1 | 63.3 |